# Geometry and vibrations (calculated, isolated molecules, Å, at the energy minimum)

## CNCOC, C3H9NO

Vibrational wavenumbers, cm⁻¹: 93, 155, 193, 252, 303, 435, 602, 721, 928, 957, 1025, 1121, 1158, 1183, 1187, 1208, 1267, 1351, 1412, 1460, 1477, 1495, 1498, 1502, 1506, 1519, 1532, 2990, 3013, 3023, 3046, 3086, 3112, 3128, 3138, 3560
Zero-point energy: 3.449 eV
Entropy at 298.15 K (vibrations below 60 cm^-1 counted as 60): 327.8 J/(mol K)
Rotational constants (GHz): 9.279, 3.323, 3.049

14
CNCOC
H -1.497 -0.944 0.892
H 0.787 2.307 1.342
H -0.547 0.629 -1.655
C 0.869 1.264 1.053
H 0.150 -1.166 1.540
H -0.314 -0.882 -2.558
H 1.365 1.209 0.080
C -0.452 -0.663 0.777
H -1.742 -0.662 -1.549
H 1.485 0.736 1.790
C -0.675 -0.456 -1.624
N 0.003 -1.096 -0.508
O -0.436 0.738 1.012
H 1.005 -1.013 -0.591

## COC(=O)CNCC(C)=O, C6H11NO3

Vibrational wavenumbers, cm⁻¹: 59, 68, 85, 117, 133, 145, 170, 237, 268, 306, 346, 422, 453, 463, 619, 624, 758, 793, 838, 866, 889, 958, 991, 1048, 1052, 1124, 1163, 1187, 1206, 1222, 1238, 1305, 1335, 1373, 1382, 1397, 1462, 1474, 1478, 1485, 1486, 1497, 1507, 1523, 1773, 1777, 3018, 3042, 3067, 3077, 3093, 3116, 3141, 3153, 3162, 3182, 3508
Zero-point energy: 4.752 eV
Entropy at 298.15 K (vibrations below 60 cm^-1 counted as 60): 439.8 J/(mol K)
Rotational constants (GHz): 1.822, 1.115, 0.895

21
COC(=O)CNCC(C)=O
C 0.476 -1.731 -0.897
C -0.780 -1.200 -0.237
H -2.521 0.758 -0.182
H -3.330 -0.783 0.180
H 1.937 -0.563 0.842
H 2.024 1.897 2.020
N 1.443 -0.675 -1.185
O 0.083 1.657 -0.481
C 0.980 1.787 1.727
O -0.888 -1.003 0.951
O -1.722 -0.897 -1.132
C 0.868 1.231 0.338
H -3.520 -0.036 -1.433
C 1.821 0.097 -0.018
C -2.850 -0.192 -0.595
H 0.518 1.069 2.406
H 0.463 2.739 1.797
H 0.934 -2.446 -0.215
H 2.796 0.565 -0.190
H 1.046 -0.041 -1.870
H 0.224 -2.232 -1.827

## COC(=O)CNCC(N)=O, C5H10N2O3

Vibrational wavenumbers, cm⁻¹: 36, 54, 69, 97, 148, 174, 178, 277, 303, 354, 369, 476, 509, 523, 579, 591, 682, 708, 800, 882, 916, 975, 985, 1032, 1099, 1105, 1181, 1186, 1218, 1244, 1257, 1302, 1360, 1385, 1400, 1472, 1480, 1489, 1498, 1508, 1517, 1594, 1773, 1798, 3039, 3057, 3069, 3102, 3110, 3153, 3186, 3547, 3593, 3741
Zero-point energy: 4.474 eV
Entropy at 298.15 K (vibrations below 60 cm^-1 counted as 60): 439.6 J/(mol K)
Rotational constants (GHz): 2.771, 0.611, 0.592

20
COC(=O)CNCC(N)=O
O -2.013 -0.579 1.181
H -1.575 0.753 -1.106
H 1.145 0.247 -2.842
N 1.740 -0.525 -2.601
H 2.476 1.192 -0.308
C -1.088 0.347 0.909
C -2.448 -0.608 2.547
C -0.722 0.343 -0.564
H 0.397 2.012 -0.437
N 0.473 1.101 -0.867
H -2.903 0.341 2.817
H 2.099 -1.151 -3.297
H -3.171 -1.412 2.604
O 2.968 -1.488 -0.953
C 1.684 0.447 -0.384
H -1.604 -0.799 3.204
H 1.579 -0.012 0.602
O -0.629 1.107 1.724
C 2.195 -0.628 -1.331
H -0.604 -0.688 -0.897

## COC(=O)CNCC1CC1, C7H13NO2

Vibrational wavenumbers, cm⁻¹: 36, 43, 71, 133, 152, 162, 200, 228, 296, 342, 386, 407, 528, 582, 695, 786, 797, 833, 845, 901, 931, 940, 977, 1019, 1034, 1052, 1080, 1131, 1140, 1185, 1186, 1194, 1205, 1216, 1224, 1243, 1271, 1318, 1363, 1387, 1442, 1467, 1474, 1478, 1497, 1508, 1512, 1514, 1521, 1794, 2968, 3047, 3051, 3066, 3104, 3140, 3148, 3148, 3172, 3181, 3228, 3242, 3517
Zero-point energy: 5.439 eV
Entropy at 298.15 K (vibrations below 60 cm^-1 counted as 60): 436.3 J/(mol K)
Rotational constants (GHz): 3.090, 0.584, 0.539

23
COC(=O)CNCC1CC1
H 1.738 1.934 1.109
H -0.406 -4.343 0.086
H 0.295 1.400 1.942
H 1.373 -3.322 -1.371
H 1.290 -2.798 1.073
C 0.848 1.310 1.007
O -0.562 3.062 0.277
H 1.650 -0.147 -0.130
C 0.093 -0.980 0.850
C -0.486 -3.293 -0.148
O -0.090 1.453 -1.218
H -1.707 4.623 -0.280
C 0.523 -2.359 0.451
C 0.580 -2.681 -1.017
H 0.276 -1.902 -1.703
H -1.495 -2.928 -0.266
C 0.017 1.916 -0.111
H -0.689 3.963 -1.591
H -0.283 -0.978 1.876
C -1.323 3.721 -0.742
H -0.733 -0.669 0.194
N 1.227 -0.063 0.787
H -2.136 3.082 -1.075

## COC(=O)CNCF, C4H8FNO2

Vibrational wavenumbers, cm⁻¹: 34, 80, 116, 146, 167, 241, 328, 361, 417, 572, 591, 702, 784, 914, 948, 983, 1010, 1050, 1171, 1186, 1219, 1223, 1256, 1288, 1345, 1395, 1417, 1478, 1480, 1497, 1508, 1524, 1541, 1804, 3051, 3068, 3082, 3125, 3152, 3152, 3184, 3544
Zero-point energy: 3.542 eV
Entropy at 298.15 K (vibrations below 60 cm^-1 counted as 60): 389.0 J/(mol K)
Rotational constants (GHz): 3.921, 1.199, 1.116

16
COC(=O)CNCF
H 1.461 2.678 1.257
C -1.182 -0.072 0.024
N -1.300 -0.727 -1.261
C 0.091 0.737 0.155
H 1.805 1.680 2.699
C 1.634 1.672 1.629
H -2.010 0.625 0.167
O 0.468 0.862 1.432
H -1.148 -2.668 -0.606
H -0.959 -0.116 -1.992
C -0.689 -1.994 -1.326
H 2.481 1.238 1.105
H -0.761 -2.391 -2.334
F 0.680 -1.967 -0.999
H -1.233 -0.808 0.824
O 0.661 1.249 -0.774

## COC(=O)CNCN, C4H10N2O2

Vibrational wavenumbers, cm⁻¹: 50, 67, 131, 154, 175, 217, 279, 289, 368, 476, 520, 585, 690, 797, 853, 908, 932, 995, 1033, 1062, 1137, 1186, 1201, 1217, 1237, 1248, 1275, 1349, 1384, 1445, 1471, 1479, 1497, 1509, 1518, 1540, 1645, 1792, 2988, 3030, 3063, 3066, 3124, 3148, 3181, 3512, 3542, 3606
Zero-point energy: 4.214 eV
Entropy at 298.15 K (vibrations below 60 cm^-1 counted as 60): 397.6 J/(mol K)
Rotational constants (GHz): 4.700, 1.004, 0.968

18
COC(=O)CNCN
C -0.051 0.799 -0.707
O 1.064 -1.325 -0.409
H -1.049 1.018 -0.332
H 1.593 1.467 2.090
H -0.276 2.957 1.897
N 0.926 1.431 0.148
H -1.700 -2.972 -2.189
H 0.084 -2.908 -2.244
H 0.462 0.143 1.785
C 0.117 -0.703 -0.820
N -0.489 1.970 1.950
C 0.676 1.195 1.560
O -0.914 -1.261 -1.469
C -0.802 -2.676 -1.660
H 0.006 1.207 -1.718
H 1.847 1.083 -0.082
H -0.736 -3.181 -0.700
H -0.759 1.757 2.901